Computed enthalpies of homolysis (isolated molecules, 298.15 K, machine-learned potential, ±0.5 kcal/mol):

Cc1cccc(NC(=O)CC=O)c1:

| bond | radicals formed | enthalpy of homolysis (kcal/mol) |
| --- | --- | --- |
| C-C | methyl radical, [CH3] + O=CCC(=O)Nc1c[c]ccc1 | 103.2 |
| C-N | Cc1c[c]ccc1 + [NH]C(=O)CC=O | 112.5 |
| C-N | Cc1cccc([NH])c1 + O=[C]CC=O | 86.1 |
| C-C | Cc1cccc(N[C]=O)c1 + [CH2]C=O | 80.8 |
| C-C | [CH2]C(=O)Nc1cccc(C)c1 + formyl radical, [CH]=O | 80.1 |
| C-H | [CH2]c1cccc(NC(=O)CC=O)c1 + hydrogen atom, [H] | 89.7 |
| C-H | Cc1[c]ccc(NC(=O)CC=O)c1 + hydrogen atom, [H] | 113.2 |
| C-H | Cc1c[c]cc(NC(=O)CC=O)c1 + hydrogen atom, [H] | 112.5 |
| C-H | Cc1cc[c]c(NC(=O)CC=O)c1 + hydrogen atom, [H] | 113.8 |
| N-H | Cc1cccc([N]C(=O)CC=O)c1 + hydrogen atom, [H] | 98.2 |
| C-H | Cc1cccc(NC(=O)[CH]C=O)c1 + hydrogen atom, [H] | 89.3 |
| C-H | Cc1cccc(NC(=O)C[C]=O)c1 + hydrogen atom, [H] | 90.4 |
| C-H | Cc1[c]c(NC(=O)CC=O)ccc1 + hydrogen atom, [H] | 113.1 |

NCC(CCl)CCC(F)(F)F:

| bond | radicals formed | enthalpy of homolysis (kcal/mol) |
| --- | --- | --- |
| C-N | amino radical, [NH2] + [CH2]C(CCl)CCC(F)(F)F | 86.4 |
| C-C | [CH2]N + FC(F)(F)CC[CH]CCl | 81.1 |
| C-C | NC[CH]CCC(F)(F)F + [CH2]Cl | 88.3 |
| C-Cl | [CH2]C(CN)CCC(F)(F)F + chlorine atom, [Cl] | 85.5 |
| C-C | NC[CH]CCl + [CH2]CC(F)(F)F | 88.2 |
| C-C | [CH2]C(CN)CCl + [CH2]C(F)(F)F | 93.4 |
| C-C | [CH2]CC(CN)CCl + F[C](F)F | 101.5 |
| C-F | NCC(CCl)CC[C](F)F + fluorine atom, [F] | 127.9 |
| N-H | [NH]CC(CCl)CCC(F)(F)F + hydrogen atom, [H] | 99.4 |
| C-H | N[CH]C(CCl)CCC(F)(F)F + hydrogen atom, [H] | 92.7 |
| C-H | NC[C](CCl)CCC(F)(F)F + hydrogen atom, [H] | 96.3 |
| C-H | NCC([CH]Cl)CCC(F)(F)F + hydrogen atom, [H] | 98.2 |
| C-H | NCC([CH]CC(F)(F)F)CCl + hydrogen atom, [H] | 100.0 |
| C-H | NCC(CCl)C[CH]C(F)(F)F + hydrogen atom, [H] | 101.6 |

CC#CCC(Cl)OC(C)=O:

| bond | radicals formed | enthalpy of homolysis (kcal/mol) |
| --- | --- | --- |
| C-C | methyl radical, [CH3] + [C]#CCC(Cl)OC(C)=O | 126.2 |
| C-C | [C]#CC + [CH2]C(Cl)OC(C)=O | 124.4 |
| C-C | [CH2]C#CC + CC(=O)O[CH]Cl | 79.2 |
| C-Cl | CC#CC[CH]OC(C)=O + chlorine atom, [Cl] | 84.3 |
| C-O | CC#CC[CH]Cl + CC([O])=O | 88.0 |
| C-O | CC#CCC([O])Cl + acetyl radical, C[C]=O | 97.8 |
| C-C | CC#CCC(Cl)O[C]=O + methyl radical, [CH3] | 95.7 |
| C-H | [CH2]C#CCC(Cl)OC(C)=O + hydrogen atom, [H] | 91.3 |
| C-H | CC#C[CH]C(Cl)OC(C)=O + hydrogen atom, [H] | 89.8 |
| C-H | CC#CC[C](Cl)OC(C)=O + hydrogen atom, [H] | 100.6 |
| C-H | [CH2]C(=O)OC(Cl)CC#CC + hydrogen atom, [H] | 98.6 |

CC(C)COCc1ccc([N+](=O)[O-])cc1:

| bond | radicals formed | enthalpy of homolysis (kcal/mol) |
| --- | --- | --- |
| C-C | methyl radical, [CH3] + C[CH]COCc1ccc([N+](=O)[O-])cc1 | 89.8 |
| C-C | isopropyl radical, C[CH]C + [CH2]OCc1ccc([N+](=O)[O-])cc1 | 86.6 |
| C-O | [CH2]C(C)C + [O]Cc1ccc([N+](=O)[O-])cc1 | 87.2 |
| C-O | CC(C)C[O] + [CH2]c1ccc([N+](=O)[O-])cc1 | 72.5 |
| C-C | [CH2]OCC(C)C + O=[N+]([O-])c1cc[c]cc1 | 100.2 |
| C-H | [CH2]C(C)COCc1ccc([N+](=O)[O-])cc1 + hydrogen atom, [H] | 101.9 |
| C-H | C[C](C)COCc1ccc([N+](=O)[O-])cc1 + hydrogen atom, [H] | 97.8 |
| C-H | CC(C)[CH]OCc1ccc([N+](=O)[O-])cc1 + hydrogen atom, [H] | 96.1 |
| C-H | CC(C)CO[CH]c1ccc([N+](=O)[O-])cc1 + hydrogen atom, [H] | 81.3 |
| C-H | CC(C)COCc1[c]cc([N+](=O)[O-])cc1 + hydrogen atom, [H] | 113.3 |
| C-H | CC(C)COCc1c[c]c([N+](=O)[O-])cc1 + hydrogen atom, [H] | 115.3 |
| C-N | CC(C)COCc1cc[c]cc1 + O=[N+][O-] | 74.0 |

O=C(O)CCC(=O)CCC(=O)O:

| bond | radicals formed | enthalpy of homolysis (kcal/mol) |
| --- | --- | --- |
| C-O | O=[C]CCC(=O)CCC(=O)O + hydroxyl radical, [OH] | 110.3 |
| C-C | O=[C]O + [CH2]CC(=O)CCC(=O)O | 94.8 |
| C-C | [CH2]C(=O)O + [CH2]C(=O)CCC(=O)O | 82.9 |
| C-C | [CH2]CC(=O)O + O=[C]CCC(=O)O | 87.5 |
| O-H | [O]C(=O)CCC(=O)CCC(=O)O + hydrogen atom, [H] | 110.4 |
| C-H | O=C(O)[CH]CC(=O)CCC(=O)O + hydrogen atom, [H] | 96.1 |
| C-H | O=C(O)C[CH]C(=O)CCC(=O)O + hydrogen atom, [H] | 94.5 |

CC(C)(C)c1cc(C(N)=O)n[nH]1:

| bond | radicals formed | enthalpy of homolysis (kcal/mol) |
| --- | --- | --- |
| C-C | methyl radical, [CH3] + C[C](C)c1cc(C(N)=O)n[nH]1 | 76.1 |
| C-C | tert-butyl radical, C[C](C)C + NC(=O)c1c[c][nH]n1 | 108.4 |
| C-C | CC(C)(C)c1c[c]n[nH]1 + N[C]=O | 108.7 |
| C-N | CC(C)(C)c1cc([C]=O)n[nH]1 + amino radical, [NH2] | 102.0 |
| C-H | [CH2]C(C)(C)c1cc(C(N)=O)n[nH]1 + hydrogen atom, [H] | 102.0 |
| C-H | CC(C)(C)c1[c]c(C(N)=O)n[nH]1 + hydrogen atom, [H] | 121.8 |
| N-H | CC(C)(C)c1cc(C([NH])=O)n[nH]1 + hydrogen atom, [H] | 114.9 |
| N-H | CC(C)(C)C1=CC(C(N)=O)=N[N]1 + hydrogen atom, [H] | 104.9 |